## Calculated enthalpies of homolysis (gas phase, 298.15 K, ±2 kJ/mol)

### N#CCC(N)C[N+](=O)[O-]

bond: radicals formed; enthalpy of homolysis (kJ/mol)
C-C: [C]#N + [CH2]C(N)C[N+](=O)[O-]; 508
C-C: [CH2]C#N + N[CH]C[N+](=O)[O-]; 305
C-N: N#CC[CH]C[N+](=O)[O-] + [NH2]; 366
C-C: N#CC[CH]N + [CH2][N+](=O)[O-]; 346
C-H: N#C[CH]C(N)C[N+](=O)[O-] + [H]; 396
C-H: N#CC[C](N)C[N+](=O)[O-] + [H]; 374
N-H: N#CCC([NH])C[N+](=O)[O-] + [H]; 430
C-H: N#CCC(N)[CH][N+](=O)[O-] + [H]; 411
C-N: [CH2]C(N)CC#N + O=[N+][O-]; 254

### O=[N+]([O-])c1cc(C(F)(F)F)n[nH]1

C-C: O=[N+]([O-])c1c[c]n[nH]1 + F[C](F)F; 471
C-F: O=[N+]([O-])c1cc([C](F)F)n[nH]1 + [F]; 506
C-H: O=[N+]([O-])c1[c]c(C(F)(F)F)n[nH]1 + [H]; 519
N-H: O=[N+]([O-])C1=CC(C(F)(F)F)=N[N]1 + [H]; 484
C-N: O=[N+][O-] + FC(F)(F)c1c[c][nH]n1; 313